## Computed vibrations (isolated molecules, harmonic)

### CN(C)[C@H]1CC[C@H](SC[C@H](O)c2c[nH]nn2)C[C@H]1N(C)C, C14H27N5OS

Harmonic vibrations (cm^-1): 20, 22, 33, 51, 57, 81, 89, 103, 125, 154, 172, 192, 210, 228, 234, 246, 264, 280, 290, 295, 324, 336, 341, 366, 374, 398, 432, 447, 459, 469, 476, 491, 513, 542, 583, 613, 648, 676, 722, 730, 758, 800, 812, 833, 853, 872, 889, 913, 917, 970, 986, 996, 1008, 1030, 1045, 1053, 1061, 1066, 1068, 1087, 1095, 1108, 1120, 1120, 1122, 1130, 1132, 1172, 1175, 1190, 1209, 1217, 1229, 1252, 1258, 1262, 1265, 1272, 1279, 1296, 1301, 1305, 1321, 1342, 1350, 1351, 1360, 1379, 1382, 1390, 1401, 1420, 1431, 1440, 1442, 1457, 1471, 1476, 1485, 1490, 1497, 1498, 1501, 1502, 1507, 1508, 1511, 1522, 1528, 1534, 1620, 2867, 2926, 2928, 2935, 2938, 2942, 3008, 3016, 3053, 3062, 3062, 3075, 3082, 3088, 3092, 3092, 3097, 3111, 3120, 3124, 3137, 3144, 3147, 3163, 3305, 3672, 3745
Zero-point energy: 1104.5 kJ/mol
Entropy at 298.15 K (vibrations below 60 cm^-1 counted as 60): 643.2 J/(mol K)
Rotational constants (GHz): 0.578, 0.134, 0.117

### CN(C)[C@H]1CC[C@H](SC[C@@H](O)c2c[nH]nn2)C[C@H]1N(C)C, C14H27N5OS

Harmonic vibrations (cm^-1): 4, 24, 27, 47, 52, 76, 90, 100, 135, 144, 175, 188, 205, 225, 241, 250, 267, 275, 288, 293, 326, 340, 348, 364, 375, 400, 432, 448, 460, 470, 488, 491, 515, 543, 583, 607, 647, 677, 723, 730, 758, 799, 813, 831, 853, 874, 891, 912, 916, 971, 985, 998, 1011, 1027, 1044, 1052, 1060, 1066, 1071, 1084, 1096, 1110, 1119, 1121, 1123, 1130, 1132, 1172, 1175, 1190, 1207, 1215, 1230, 1256, 1258, 1264, 1265, 1269, 1279, 1298, 1303, 1307, 1324, 1341, 1350, 1352, 1358, 1378, 1383, 1386, 1402, 1419, 1431, 1441, 1443, 1458, 1471, 1477, 1484, 1490, 1497, 1498, 1501, 1502, 1508, 1510, 1511, 1524, 1528, 1535, 1619, 2866, 2925, 2929, 2935, 2936, 2941, 3009, 3026, 3045, 3063, 3064, 3072, 3082, 3086, 3088, 3092, 3097, 3107, 3121, 3128, 3129, 3144, 3148, 3163, 3304, 3673, 3731
Zero-point energy: 1104.4 kJ/mol
Entropy at 298.15 K (vibrations below 60 cm^-1 counted as 60): 644.2 J/(mol K)
Rotational constants (GHz): 0.561, 0.119, 0.116

### CN(C)[C@H]1CC[C@H]([Si](C)(C)C)[C@@H]2SCN[C@@H]21, C12H26N2SSi

Harmonic vibrations (cm^-1): 32, 55, 76, 86, 98, 130, 145, 152, 157, 168, 180, 182, 187, 204, 217, 245, 250, 260, 263, 286, 303, 345, 383, 428, 468, 476, 529, 542, 571, 633, 642, 678, 689, 699, 701, 726, 729, 765, 792, 854, 860, 862, 863, 879, 887, 921, 963, 965, 994, 1028, 1052, 1068, 1080, 1081, 1117, 1121, 1124, 1144, 1173, 1187, 1194, 1203, 1222, 1242, 1260, 1274, 1287, 1288, 1295, 1311, 1314, 1331, 1336, 1350, 1364, 1383, 1394, 1412, 1445, 1456, 1458, 1459, 1462, 1469, 1472, 1473, 1478, 1488, 1491, 1495, 1505, 1513, 1525, 1527, 2954, 2956, 2964, 3003, 3017, 3023, 3024, 3026, 3026, 3027, 3040, 3066, 3068, 3070, 3074, 3078, 3099, 3104, 3105, 3108, 3108, 3110, 3118, 3123, 3126, 3494
Zero-point energy: 973.7 kJ/mol
Entropy at 298.15 K (vibrations below 60 cm^-1 counted as 60): 593.7 J/(mol K)
Rotational constants (GHz): 0.734, 0.283, 0.241

### CN(C)[C@H]1CC[C@H]1[N+](=O)[O-], C6H12N2O2

Harmonic vibrations (cm^-1): 74, 94, 127, 164, 228, 253, 260, 308, 343, 358, 451, 478, 494, 618, 678, 752, 780, 877, 913, 935, 958, 995, 1035, 1073, 1098, 1122, 1123, 1136, 1194, 1208, 1251, 1256, 1274, 1276, 1304, 1326, 1343, 1378, 1409, 1444, 1470, 1475, 1495, 1496, 1501, 1511, 1519, 1611, 2924, 2942, 2947, 3087, 3089, 3090, 3092, 3136, 3141, 3150, 3160, 3165
Zero-point energy: 492.8 kJ/mol
Entropy at 298.15 K (vibrations below 60 cm^-1 counted as 60): 406.5 J/(mol K)
Rotational constants (GHz): 1.816, 1.251, 0.936

### CN(C)[C@H]1CC[C@@H]1[N+](=O)[O-], C6H12N2O2

Harmonic vibrations (cm^-1): 40, 78, 98, 171, 198, 259, 265, 282, 339, 362, 400, 477, 510, 594, 700, 738, 816, 846, 927, 942, 961, 1023, 1042, 1072, 1100, 1121, 1131, 1138, 1193, 1224, 1249, 1254, 1263, 1270, 1294, 1322, 1340, 1395, 1407, 1445, 1475, 1486, 1496, 1503, 1506, 1511, 1520, 1604, 2948, 2952, 2955, 3080, 3083, 3083, 3096, 3128, 3130, 3145, 3152, 3166
Zero-point energy: 492.3 kJ/mol
Entropy at 298.15 K (vibrations below 60 cm^-1 counted as 60): 414.4 J/(mol K)
Rotational constants (GHz): 1.990, 1.049, 0.794